Electron affinities of radicals (calculated, isolated molecules, 298.15 K, ±0.02 eV):

{"radical": "C=COC(=O)[CH]C#CC", "anion": "C=COC(=O)[CH-]C#CC", "electron_affinity_ev": 2.145}